Computed reaction enthalpies from bond strengths (gas phase, 298.15 K, bond dissociation enthalpies in kJ/mol, ±2 kJ/mol):

CC(C)(C)C=Cc1cccc(CC(=O)O)c1 + F → O=C(O)Cc1cccc(F)c1 + C=CC(C)(C)C; broken C-C in CC(C)(C)C=Cc1cccc(CC(=O)O)c1 487, F-H in F 570; formed C-F in O=C(O)Cc1cccc(F)c1 529, C-H in C=CC(C)(C)C 463; ΔH 1057 - 992 = 65 kJ/mol

FC(F)(F)Oc1ccco1 + Cl → FC(F)(F)Oc1cc(Cl)co1 + [H][H]; broken C-H in FC(F)(F)Oc1ccco1 503, Cl-H in Cl 431; formed C-Cl in FC(F)(F)Oc1cc(Cl)co1 420, H-H in [H][H] 435; ΔH 934 - 855 = 79 kJ/mol